Conformers, computed (isolated molecules, atoms numbered as in the SMILES, hydrogens last, ±0.004 eV)

CO[C@]1(C(=O)Oc2ncccn2)CCSC[C@](C)([N+](=O)[O-])C1:

conformer	shape	relative energy (eV)
1	C1-O2-C3-C4 60°; O2-C3-C4-O5 -147°; C3-C4-O6-C7 171°; C4-O6-C7-N8 -78°; C16-C17-N19-O20 -167°	0.000
2	C1-O2-C3-C4 66°; O2-C3-C4-O5 4°; C3-C4-O6-C7 -178°; C4-O6-C7-N8 90°; C16-C17-N19-O20 17°	0.025
3	C1-O2-C3-C4 -45°; O2-C3-C4-O5 136°; C3-C4-O6-C7 179°; C4-O6-C7-N8 96°; C16-C17-N19-O20 5°	0.026
4	C1-O2-C3-C4 62°; O2-C3-C4-O5 -146°; C3-C4-O6-C7 174°; C4-O6-C7-N8 -82°; C16-C17-N19-O20 10°	0.104

c1n[nH]c2c1CCCOCC2:

conformer	shape	relative energy (eV)
1	differs in other angles	0.000
2	differs in other angles	0.119
3	differs in other angles	0.182

COc1cc2cc(NN)nnc2nc1Br:

conformer	shape	relative energy (eV)
1	C1-O2-C3-C4 -1°; C6-C7-N8-N9 -24°; C7-N8-N9-H22 -96°	0.000
2	C1-O2-C3-C4 0°; C6-C7-N8-N9 -23°; C7-N8-N9-H22 82°	0.029
3	C1-O2-C3-C4 0°; C6-C7-N8-N9 -166°; C7-N8-N9-H22 28°	0.034

CSC/N=C/CC(C)(C)C:

conformer	shape	relative energy (eV)
1	C1-S2-C3-N4 -64°; S2-C3-N4-C5 -108°; N4-C5-C6-C7 -104°; C5-C6-C7-C8 -177°	0.000
2	C1-S2-C3-N4 -63°; S2-C3-N4-C5 -107°; N4-C5-C6-C7 -100°; C5-C6-C7-C8 -176°	0.001
3	C1-S2-C3-N4 72°; S2-C3-N4-C5 -110°; N4-C5-C6-C7 -104°; C5-C6-C7-C8 -54°	0.010
4	C1-S2-C3-N4 -66°; S2-C3-N4-C5 -119°; N4-C5-C6-C7 110°; C5-C6-C7-C8 179°	0.023
5	C1-S2-C3-N4 -65°; S2-C3-N4-C5 -117°; N4-C5-C6-C7 -2°; C5-C6-C7-C8 180°	0.061